Proton affinities (computed, gas phase, 298.15 K, machine-learned potential, ±2 kJ/mol):

**CC(=N)OCOC(F)(F)F**

ion formed: atom, proton affinity (kJ/mol)
CC(=[NH2+])OCOC(F)(F)F: N, 912
CC(=N)[OH+]COC(F)(F)F: O, 737

**CNc1ccc(N)nn1**

CNc1ccc(N)n[nH+]1: N, 991
CNc1ccc(N)[nH+]n1: N, 986
C[NH2+]c1ccc(N)nn1: N, 910
CNc1ccc([NH3+])nn1: N, 888